**Calculated bond dissociation enthalpies (gas phase, 298.15 K, from a machine-learned potential, ±0.5 kcal/mol)**

**CCCNS(=O)(=O)c1cccc(C(N)=O)c1**

bond	radicals formed	bond dissociation enthalpy (kcal/mol)
C-H	CCCNS(=O)(=O)c1[c]ccc(C(N)=O)c1 + [H] (hydrogen atom)	114.5
C-H	CCCNS(=O)(=O)c1c[c]cc(C(N)=O)c1 + [H] (hydrogen atom)	113.3
C-H	CCCNS(=O)(=O)c1[c]c(C(N)=O)ccc1 + [H] (hydrogen atom)	112.6
C-H	CCCNS(=O)(=O)c1cc[c]c(C(N)=O)c1 + [H] (hydrogen atom)	112.3
N-H	CCCNS(=O)(=O)c1cccc(C([NH])=O)c1 + [H] (hydrogen atom)	111.4
N-H	CCC[N]S(=O)(=O)c1cccc(C(N)=O)c1 + [H] (hydrogen atom)	103.2
C-H	[CH2]CCNS(=O)(=O)c1cccc(C(N)=O)c1 + [H] (hydrogen atom)	101.8
C-C	CCCNS(=O)(=O)c1c[c]ccc1 + N[C]=O	101.0
C-N	CCCNS(=O)(=O)c1cccc([C]=O)c1 + [NH2] (amino radical)	99.5
C-H	C[CH]CNS(=O)(=O)c1cccc(C(N)=O)c1 + [H] (hydrogen atom)	99.2
C-H	CC[CH]NS(=O)(=O)c1cccc(C(N)=O)c1 + [H] (hydrogen atom)	94.7
C-N	[CH2]CC + [NH]S(=O)(=O)c1cccc(C(N)=O)c1	90.4
C-C	[CH3] (methyl radical) + [CH2]CNS(=O)(=O)c1cccc(C(N)=O)c1	90.3
C-S	CCCN[S](=O)=O + NC(=O)c1c[c]ccc1	85.4
C-C	[CH2]C (ethyl radical) + [CH2]NS(=O)(=O)c1cccc(C(N)=O)c1	85.1
N-S	CCC[NH] + NC(=O)c1cccc([S](=O)=O)c1	74.9

**COc1ccc(-c2ccc(CC#N)[nH]2)cc1**

bond	radicals formed	bond dissociation enthalpy (kcal/mol)
C-C	COc1cc[c]cc1 + N#CCc1cc[c][nH]1	127.7
C-H	COc1ccc(-c2c[c]c(CC#N)[nH]2)cc1 + [H] (hydrogen atom)	119.5
C-H	COc1ccc(-c2[c]cc(CC#N)[nH]2)cc1 + [H] (hydrogen atom)	119.3
C-H	COc1[c]cc(-c2ccc(CC#N)[nH]2)cc1 + [H] (hydrogen atom)	112.6
C-H	COc1c[c]c(-c2ccc(CC#N)[nH]2)cc1 + [H] (hydrogen atom)	111.7
C-C	[CH2]c1ccc(-c2ccc(OC)cc2)[nH]1 + [C]#N	103.5
C-C	COc1ccc(-c2cc[c][nH]2)cc1 + [CH2]C#N	103.2
C-O	C[O] (methoxy radical) + N#CCc1ccc(-c2cc[c]cc2)[nH]1	102.0
C-H	[CH2]Oc1ccc(-c2ccc(CC#N)[nH]2)cc1 + [H] (hydrogen atom)	97.6
N-H	COc1ccc(C2=CC=C(CC#N)[N]2)cc1 + [H] (hydrogen atom)	84.3
C-H	COc1ccc(-c2ccc([CH]C#N)[nH]2)cc1 + [H] (hydrogen atom)	75.2
C-O	[CH3] (methyl radical) + N#CCc1ccc(-c2ccc([O])cc2)[nH]1	60.5

**C#CC1CCCC(N(C)C)O1**

bond	radicals formed	bond dissociation enthalpy (kcal/mol)
C-H	[C]#CC1CCCC(N(C)C)O1 + [H] (hydrogen atom)	132.4
C-C	[C]#C + CN(C)C1CCC[CH]O1	119.9
C-H	C#CC1[CH]CCC(N(C)C)O1 + [H] (hydrogen atom)	101.0
C-H	C#CC1CC[CH]C(N(C)C)O1 + [H] (hydrogen atom)	99.7
C-H	C#CC1C[CH]CC(N(C)C)O1 + [H] (hydrogen atom)	99.4
C-H	C#CC1CCCC(N([CH2])C)O1 + [H] (hydrogen atom)	93.6
C-H	C#CC1CCC[C](N(C)C)O1 + [H] (hydrogen atom)	93.5
C-H	C#C[C]1CCCC(N(C)C)O1 + [H] (hydrogen atom)	85.3
C-N	C#CC1CCC[CH]O1 + C[N]C	81.8
C-N	C#CC1CCCC([N]C)O1 + [CH3] (methyl radical)	80.3

**CC(C)C(O)C=CC(=O)CN**

bond	radicals formed	bond dissociation enthalpy (kcal/mol)
C-H	CC(C)C(O)C=[C]C(=O)CN + [H] (hydrogen atom)	108.4
O-H	CC(C)C([O])C=CC(=O)CN + [H] (hydrogen atom)	106.1
C-H	CC(C)C(O)[C]=CC(=O)CN + [H] (hydrogen atom)	106.0
C-H	[CH2]C(C)C(O)C=CC(=O)CN + [H] (hydrogen atom)	102.5
N-H	CC(C)C(O)C=CC(=O)C[NH] + [H] (hydrogen atom)	100.3
C-C	CC(C)[CH]O + [CH]=CC(=O)CN	97.7
C-H	C[C](C)C(O)C=CC(=O)CN + [H] (hydrogen atom)	96.5
C-C	[CH]=CC(O)C(C)C + NC[C]=O	95.8
C-C	[CH3] (methyl radical) + C[CH]C(O)C=CC(=O)CN	89.5
C-N	[CH2]C(=O)C=CC(O)C(C)C + [NH2] (amino radical)	81.5
C-O	CC(C)[CH]C=CC(=O)CN + [OH] (hydroxyl radical)	78.0
C-C	CC(C)C(O)C=C[C]=O + [CH2]N	77.1
C-H	CC(C)C(O)C=CC(=O)[CH]N + [H] (hydrogen atom)	74.5
C-C	C[CH]C (isopropyl radical) + NCC(=O)C=C[CH]O	65.9
C-H	CC(C)[C](O)C=CC(=O)CN + [H] (hydrogen atom)	65.9

**NC(=S)CC1CO1**

bond	radicals formed	bond dissociation enthalpy (kcal/mol)
C-H	NC(=S)CC1[CH]O1 + [H] (hydrogen atom)	104.5
C-H	NC(=S)C[C]1CO1 + [H] (hydrogen atom)	102.7
C-N	[NH2] (amino radical) + S=[C]CC1CO1	100.3
N-H	[NH]C(=S)CC1CO1 + [H] (hydrogen atom)	98.0
C-H	NC(=S)[CH]C1CO1 + [H] (hydrogen atom)	88.9
C-C	[CH2]C(N)=S + [CH]1CO1	88.5
C-C	N[C]=S + [CH2]C1CO1	84.6

**COC1CN(O)CCO1**

bond	radicals formed	bond dissociation enthalpy (kcal/mol)
C-H	COC1CN(O)C[CH]O1 + [H] (hydrogen atom)	97.3
C-H	[CH2]OC1CN(O)CCO1 + [H] (hydrogen atom)	97.1
C-H	COC1CN(O)[CH]CO1 + [H] (hydrogen atom)	96.0
C-H	COC1[CH]N(O)CCO1 + [H] (hydrogen atom)	95.6
C-H	CO[C]1CN(O)CCO1 + [H] (hydrogen atom)	95.5
C-O	C[O] (methoxy radical) + ON1C[CH]OCC1	89.8
C-O	[CH3] (methyl radical) + [O]C1CN(O)CCO1	81.8
O-H	COC1CN([O])CCO1 + [H] (hydrogen atom)	75.1
N-O	COC1C[N]CCO1 + [OH] (hydroxyl radical)	62.5

**Fc1ccc(C2=NOCC2)cc1**

bond	radicals formed	bond dissociation enthalpy (kcal/mol)
C-F	[F] (fluorine atom) + [c]1ccc(C2=NOCC2)cc1	126.7
C-C	Fc1cc[c]cc1 + [C]1=NOCC1	121.6
C-H	Fc1[c]cc(C2=NOCC2)cc1 + [H] (hydrogen atom)	115.5
C-H	Fc1c[c]c(C2=NOCC2)cc1 + [H] (hydrogen atom)	112.9
C-H	Fc1ccc(C2=NO[CH]C2)cc1 + [H] (hydrogen atom)	93.1
C-H	Fc1ccc(C2=NOC[CH]2)cc1 + [H] (hydrogen atom)	84.2